## Enthalpies of isomers of C13H22N2Si (computed, gas phase, 298.15 K, ±0.3 kcal/mol)

{"isomer": "CN(/C=C/[Si](C)(C)C)Cc1ccc(N)cc1", "enthalpy_above_the_lowest_of_these_kcal_per_mol": 0.0}
{"isomer": "CN(/C=C\\[Si](C)(C)C)Cc1ccc(N)cc1", "enthalpy_above_the_lowest_of_these_kcal_per_mol": 5.1}